Reaction enthalpies from bond strengths (computed, gas phase, 298.15 K, bond dissociation enthalpies in kJ/mol, from a machine-learned potential, ±2 kJ/mol)

CC#COC(F)(F)F + hydrogen, [H][H] -> trifluoromethoxyacetylene, C#COC(F)(F)F + methane, C: ΔH -35 kJ/mol
  broken: C-C in CC#COC(F)(F)F 516, H-H in hydrogen, [H][H] 435
  formed: C-H in trifluoromethoxyacetylene, C#COC(F)(F)F 548, C-H in methane, C 438

CC(=O)c1cc(O)cc([N+](=O)[O-])c1 + ammonia, N -> N[N+](=O)[O-] + CC(=O)c1cccc(O)c1: ΔH 66 kJ/mol
  broken: N-C in CC(=O)c1cc(O)cc([N+](=O)[O-])c1 304, N-H in ammonia, N 449
  formed: N-N in N[N+](=O)[O-] 215, C-H in CC(=O)c1cccc(O)c1 472